## Deprotonation enthalpies, computed (gas phase, 298.15 K, ±2 kJ/mol)

### CC(=O)Nc1cc(S)nc(C(C)C)c1

ion formed: atom; deprotonation enthalpy (kJ/mol)
- CC(=O)Nc1cc([S-])nc(C(C)C)c1: S; 1410.3
- CC(=O)[N-]c1cc(S)nc(C(C)C)c1: N; 1419.7
- [CH2-]C(=O)Nc1cc(S)nc(C(C)C)c1: C; 1501.0

### O=C(O)CC=CCCO

- O=C([O-])CC=CCCO: O; 1402.2
- O=C(O)[CH-]C=CCCO: C; 1465.2